Bond strengths (computed, gas phase, 298.15 K, some bonds left out, from a machine-learned potential, ±0.5 kcal/mol)

C#CCC(=S)OCc1ccc([N+](=O)[O-])cc1:

bond	radicals formed	bond dissociation enthalpy (kcal/mol)
C-O	C#CCC([O])=S + [CH2]c1ccc([N+](=O)[O-])cc1	49.3
C-C	C#C[CH2] + O=[N+]([O-])c1ccc(CO[C]=S)cc1	76.9
C-H	C#C[CH]C(=S)OCc1ccc([N+](=O)[O-])cc1 + hydrogen atom ([H])	80.9
C-H	C#CCC(=S)O[CH]c1ccc([N+](=O)[O-])cc1 + hydrogen atom ([H])	85.6
C-O	C#CC[C]=S + [O]Cc1ccc([N+](=O)[O-])cc1	96.4
C-C	C#CCC(=S)O[CH2] + O=[N+]([O-])c1cc[c]cc1	102.7
C-C	[C]#C + [CH2]C(=S)OCc1ccc([N+](=O)[O-])cc1	112.1
C-H	C#CCC(=S)OCc1[c]cc([N+](=O)[O-])cc1 + hydrogen atom ([H])	113.6
C-H	C#CCC(=S)OCc1c[c]c([N+](=O)[O-])cc1 + hydrogen atom ([H])	115.6
C-H	[C]#CCC(=S)OCc1ccc([N+](=O)[O-])cc1 + hydrogen atom ([H])	133.7

COC1CSCS1:

bond	radicals formed	bond dissociation enthalpy (kcal/mol)
C-O	methoxy radical (C[O]) + [CH]1CSCS1	79.9
C-O	methyl radical ([CH3]) + [O]C1CSCS1	81.8
C-H	COC1CS[CH]S1 + hydrogen atom ([H])	87.4
C-H	COC1[CH]SCS1 + hydrogen atom ([H])	91.3
C-H	CO[C]1CSCS1 + hydrogen atom ([H])	92.3
C-H	[CH2]OC1CSCS1 + hydrogen atom ([H])	97.2

C=CC(COC)SC=CC(=O)O:

bond	radicals formed	bond dissociation enthalpy (kcal/mol)
C-S	C=C[CH]COC + O=C(O)C=C[S]	57.1
C-C	C=C[CH]SC=CC(=O)O + [CH2]OC	70.4
C-H	C=C[C](COC)SC=CC(=O)O + hydrogen atom ([H])	82.3
C-O	C=CC(C[O])SC=CC(=O)O + methyl radical ([CH3])	84.5
C-O	[CH2]C(C=C)SC=CC(=O)O + methoxy radical (C[O])	85.1
C-S	C=CC([S])COC + [CH]=CC(=O)O	89.7
C-H	C=CC([CH]OC)SC=CC(=O)O + hydrogen atom ([H])	93.9
C-C	vinyl radical ([CH]=C) + COC[CH]SC=CC(=O)O	95.1
C-H	[CH2]OCC(C=C)SC=CC(=O)O + hydrogen atom ([H])	97.1
C-C	[CH]=CSC(C=C)COC + O=[C]O	106.7
C-H	C=CC(COC)S[C]=CC(=O)O + hydrogen atom ([H])	107.4
C-O	C=CC(COC)SC=C[C]=O + hydroxyl radical ([OH])	108.3
C-H	C=[C]C(COC)SC=CC(=O)O + hydrogen atom ([H])	109.2
O-H	C=CC(COC)SC=CC([O])=O + hydrogen atom ([H])	109.2
C-H	[CH]=CC(COC)SC=CC(=O)O + hydrogen atom ([H])	111.8
C-H	C=CC(COC)SC=[C]C(=O)O + hydrogen atom ([H])	113.3

NC1CCCC(C(F)(F)F)C1:

bond	radicals formed	bond dissociation enthalpy (kcal/mol)
C-N	amino radical ([NH2]) + FC(F)(F)C1C[CH]CCC1	86.8
C-H	N[C]1CCCC(C(F)(F)F)C1 + hydrogen atom ([H])	91.1
C-H	NC1C[CH]CC(C(F)(F)F)C1 + hydrogen atom ([H])	99.2
C-H	NC1CCC[C](C(F)(F)F)C1 + hydrogen atom ([H])	99.5
C-H	NC1[CH]CCC(C(F)(F)F)C1 + hydrogen atom ([H])	99.9
C-H	NC1CC[CH]C(C(F)(F)F)C1 + hydrogen atom ([H])	100.1
C-H	NC1[CH]C(C(F)(F)F)CCC1 + hydrogen atom ([H])	100.8
N-H	[NH]C1CCCC(C(F)(F)F)C1 + hydrogen atom ([H])	100.9
C-C	NC1C[CH]CCC1 + F[C](F)F	100.9
C-F	NC1CCCC([C](F)F)C1 + fluorine atom ([F])	127.9

CC#CCC(O)OC(C)=O:

bond	radicals formed	bond dissociation enthalpy (kcal/mol)
C-C	[CH2]C#CC + CC(=O)O[CH]O	79.5
C-H	CC#C[CH]C(O)OC(C)=O + hydrogen atom ([H])	90.9
C-H	[CH2]C#CCC(O)OC(C)=O + hydrogen atom ([H])	91.1
C-O	CC#CC[CH]O + CC([O])=O	93.3
C-C	CC#CCC(O)O[C]=O + methyl radical ([CH3])	95.4
C-H	CC#CC[C](O)OC(C)=O + hydrogen atom ([H])	98.5
C-H	[CH2]C(=O)OC(O)CC#CC + hydrogen atom ([H])	98.5
C-O	CC#CCC([O])O + acetyl radical (C[C]=O)	100.5
C-O	CC#CC[CH]OC(C)=O + hydroxyl radical ([OH])	103.2
O-H	CC#CCC([O])OC(C)=O + hydrogen atom ([H])	108.9
C-C	methyl radical ([CH3]) + [C]#CCC(O)OC(C)=O	125.8
C-C	[C]#CC + [CH2]C(O)OC(C)=O	125.9

CC(=O)CC(O)CN:

bond	radicals formed	bond dissociation enthalpy (kcal/mol)
C-C	CC(=O)C[CH]O + [CH2]N	80.1
C-C	[CH2]C(C)=O + NC[CH]O	81.0
C-C	acetyl radical (C[C]=O) + [CH2]C(O)CN	85.1
C-C	methyl radical ([CH3]) + NCC(O)C[C]=O	85.3
C-N	[CH2]C(O)CC(C)=O + amino radical ([NH2])	87.5
C-H	CC(=O)CC(O)[CH]N + hydrogen atom ([H])	91.9
C-H	CC(=O)[CH]C(O)CN + hydrogen atom ([H])	93.1
C-H	CC(=O)C[C](O)CN + hydrogen atom ([H])	94.0
C-H	[CH2]C(=O)CC(O)CN + hydrogen atom ([H])	96.8
C-O	CC(=O)C[CH]CN + hydroxyl radical ([OH])	98.8
N-H	CC(=O)CC(O)C[NH] + hydrogen atom ([H])	100.5
O-H	CC(=O)CC([O])CN + hydrogen atom ([H])	107.6